Computed bond strengths (gas phase, 298.15 K, from a machine-learned potential, ±0.4 kcal/mol):

CC(=O)CC1CNC1=O

bond	radicals formed	bond dissociation enthalpy (kcal/mol)
C-C	[CH3] (methyl radical) + O=[C]CC1CNC1=O	85.5
C-C	C[C]=O (acetyl radical) + [CH2]C1CNC1=O	84.0
C-C	[CH2]C(C)=O + O=C1[CH]CN1	86.2
C-H	[CH2]C(=O)CC1CNC1=O + [H] (hydrogen atom)	96.4
C-H	CC(=O)[CH]C1CNC1=O + [H] (hydrogen atom)	93.1
C-H	CC(=O)C[C]1CNC1=O + [H] (hydrogen atom)	98.0
C-H	CC(=O)CC1[CH]NC1=O + [H] (hydrogen atom)	98.3
N-H	CC(=O)CC1C[N]C1=O + [H] (hydrogen atom)	108.7

CC#COC(C)=O

bond	radicals formed	bond dissociation enthalpy (kcal/mol)
C-C	[CH3] (methyl radical) + [C]#COC(C)=O	122.2
C-O	[C]#CC + CC([O])=O	108.7
C-O	CC#C[O] + C[C]=O (acetyl radical)	59.7
C-C	CC#CO[C]=O + [CH3] (methyl radical)	95.9
C-H	[CH2]C#COC(C)=O + [H] (hydrogen atom)	91.3
C-H	[CH2]C(=O)OC#CC + [H] (hydrogen atom)	98.3

C=CCSCCl

bond	radicals formed	bond dissociation enthalpy (kcal/mol)
C-C	[CH]=C (vinyl radical) + [CH2]SCCl	96.2
C-S	[CH2]C=C (allyl radical) + [S]CCl	62.6
C-S	C=CC[S] + [CH2]Cl	73.6
C-Cl	[CH2]SCC=C + [Cl] (chlorine atom)	77.2
C-H	[CH]=CCSCCl + [H] (hydrogen atom)	111.9
C-H	C=[C]CSCCl + [H] (hydrogen atom)	108.7
C-H	C=C[CH]SCCl + [H] (hydrogen atom)	84.4
C-H	C=CCS[CH]Cl + [H] (hydrogen atom)	93.8